# Calculated enthalpies of homolysis (gas phase, 298.15 K, ±2 kJ/mol)

## CC(=O)OCNS(=O)(=O)c1cccc(C=O)c1

bond: radicals formed | enthalpy of homolysis (kJ/mol)
N-S: CC(=O)OC[NH] + O=Cc1cccc([S](=O)=O)c1 | 326.3
C-S: CC(=O)OCN[S](=O)=O + O=Cc1c[c]ccc1 | 358.2
C-O: CC([O])=O + [CH2]NS(=O)(=O)c1cccc(C=O)c1 | 373.1
C-H: CC(=O)OCNS(=O)(=O)c1cccc([C]=O)c1 + hydrogen atom, [H] | 380.3
C-C: methyl radical, [CH3] + O=[C]OCNS(=O)(=O)c1cccc(C=O)c1 | 403.6
C-N: [CH2]OC(C)=O + [NH]S(=O)(=O)c1cccc(C=O)c1 | 405.7
C-C: CC(=O)OCNS(=O)(=O)c1c[c]ccc1 + formyl radical, [CH]=O | 409.8
C-H: [CH2]C(=O)OCNS(=O)(=O)c1cccc(C=O)c1 + hydrogen atom, [H] | 410.3
C-H: CC(=O)O[CH]NS(=O)(=O)c1cccc(C=O)c1 + hydrogen atom, [H] | 420.0
C-O: acetyl radical, C[C]=O + [O]CNS(=O)(=O)c1cccc(C=O)c1 | 427.7
N-H: CC(=O)OC[N]S(=O)(=O)c1cccc(C=O)c1 + hydrogen atom, [H] | 447.4
C-H: CC(=O)OCNS(=O)(=O)c1c[c]cc(C=O)c1 + hydrogen atom, [H] | 475.7
C-H: CC(=O)OCNS(=O)(=O)c1cc[c]c(C=O)c1 + hydrogen atom, [H] | 476.0
C-H: CC(=O)OCNS(=O)(=O)c1[c]ccc(C=O)c1 + hydrogen atom, [H] | 479.6
C-H: CC(=O)OCNS(=O)(=O)c1[c]c(C=O)ccc1 + hydrogen atom, [H] | 488.6

## C#CC(O)(CNC(C)=O)OC

C-C: C#C[C](O)OC + [CH2]NC(C)=O | 318.3
C-O: C#C[C](O)CNC(C)=O + methoxy radical, C[O] | 321.0
C-O: C#CC([O])(O)CNC(C)=O + methyl radical, [CH3] | 368.3
C-O: C#C[C](CNC(C)=O)OC + hydroxyl radical, [OH] | 376.1
C-C: C#CC(O)(CN[C]=O)OC + methyl radical, [CH3] | 380.5
C-H: C#CC(O)([CH]NC(C)=O)OC + hydrogen atom, [H] | 403.1
C-H: C#CC(O)(CNC(C)=O)O[CH2] + hydrogen atom, [H] | 409.9
C-N: C#CC(O)(C[NH])OC + acetyl radical, C[C]=O | 410.0
C-H: C#CC(O)(CNC([CH2])=O)OC + hydrogen atom, [H] | 412.2
C-N: C#CC([CH2])(O)OC + CC([NH])=O | 423.1
N-H: C#CC(O)(C[N]C(C)=O)OC + hydrogen atom, [H] | 460.3
O-H: C#CC([O])(CNC(C)=O)OC + hydrogen atom, [H] | 464.9
C-C: [C]#C + CO[C](O)CNC(C)=O | 492.2
C-H: [C]#CC(O)(CNC(C)=O)OC + hydrogen atom, [H] | 555.9

## N=C(CC1CCC1)OCCCl

C-O: N=C([O])CC1CCC1 + [CH2]CCl | 332.9
C-Cl: [CH2]COC(=N)CC1CCC1 + chlorine atom, [Cl] | 355.4
C-C: [CH2]C(=N)OCCCl + [CH]1CCC1 | 355.7
C-C: [CH2]OC(=N)CC1CCC1 + [CH2]Cl | 367.8
C-H: N=C([CH]C1CCC1)OCCCl + hydrogen atom, [H] | 386.5
C-C: N=[C]OCCCl + [CH2]C1CCC1 | 395.4
C-H: N=C(CC1CCC1)O[CH]CCl + hydrogen atom, [H] | 402.3
C-H: N=C(C[C]1CCC1)OCCCl + hydrogen atom, [H] | 408.1
C-H: N=C(CC1CCC1)OC[CH]Cl + hydrogen atom, [H] | 408.7
C-O: N=[C]CC1CCC1 + [O]CCCl | 410.3
N-H: [N]=C(CC1CCC1)OCCCl + hydrogen atom, [H] | 411.9
C-H: N=C(CC1C[CH]C1)OCCCl + hydrogen atom, [H] | 419.6
C-H: N=C(CC1[CH]CC1)OCCCl + hydrogen atom, [H] | 421.5